## Conformers (computed, isolated molecules, atoms numbered as in the SMILES, hydrogens last, ±0.004 eV)

### CC(=O)N[C@@H]1C[C@H](F)CCC[C@@H]1S(N)(=O)=O

conformer,shape,ΔE (eV)
1,C1-C2-N4-C5 -174°; C2-N4-C5-C6 -133°; C11-C12-S13-N14 -174°; C12-S13-N14-H32 89°; hydrogen bond N14-H···O3 1.97 Å,0.000
2,C1-C2-N4-C5 -170°; C2-N4-C5-C6 -141°; C11-C12-S13-N14 175°; C12-S13-N14-H32 87°; hydrogen bond N14-H···O3 1.92 Å,0.042
3,C1-C2-N4-C5 173°; C2-N4-C5-C6 -80°; C11-C12-S13-N14 68°; C12-S13-N14-H32 111°; hydrogen bond N4-H···O15 2.06 Å,0.149
4,C1-C2-N4-C5 -168°; C2-N4-C5-C6 -162°; C11-C12-S13-N14 45°; C12-S13-N14-H32 121°,0.158
5,C1-C2-N4-C5 -173°; C2-N4-C5-C6 -147°; C11-C12-S13-N14 -45°; C12-S13-N14-H32 112°; hydrogen bond N4-H···O16 2.17 Å,0.212

### CC(=O)N[C@@H]1C[C@H](F)CCC[C@H]1S(N)(=O)=O

conformer,shape,ΔE (eV)
1,C1-C2-N4-C5 -168°; C2-N4-C5-C6 -133°; C11-C12-S13-N14 80°; C12-S13-N14-H32 88°; hydrogen bond N14-H···O3 2.01 Å,0.000
2,C1-C2-N4-C5 174°; C2-N4-C5-C6 -126°; C11-C12-S13-N14 -168°; C12-S13-N14-H32 79°; hydrogen bond N14-H···O3 1.91 Å,0.041
3,C1-C2-N4-C5 -178°; C2-N4-C5-C6 -150°; C11-C12-S13-N14 -153°; C12-S13-N14-H32 82°; hydrogen bond N14-H···O3 2.19 Å,0.083
4,C1-C2-N4-C5 -172°; C2-N4-C5-C6 -75°; C11-C12-S13-N14 -52°; C12-S13-N14-H32 -124°; hydrogen bond N4-H···O16 2.02 Å,0.186

### Oc1cccc(NCCc2ccccc2)c1

conformer,shape,ΔE (eV)
1,H17-O1-C2-C3 -1°; C5-C6-N7-C8 -157°; C6-N7-C8-C9 64°; N7-C8-C9-C10 58°; C8-C9-C10-C11 84°,0.000
2,H17-O1-C2-C3 0°; C5-C6-N7-C8 26°; C6-N7-C8-C9 64°; N7-C8-C9-C10 58°; C8-C9-C10-C11 86°,0.007
3,H17-O1-C2-C3 179°; C5-C6-N7-C8 26°; C6-N7-C8-C9 64°; N7-C8-C9-C10 57°; C8-C9-C10-C11 84°,0.019
4,H17-O1-C2-C3 179°; C5-C6-N7-C8 155°; C6-N7-C8-C9 -64°; N7-C8-C9-C10 -58°; C8-C9-C10-C11 91°,0.021
5,H17-O1-C2-C3 0°; C5-C6-N7-C8 -166°; C6-N7-C8-C9 178°; N7-C8-C9-C10 -60°; C8-C9-C10-C11 105°,0.027

### C1C[C@@H]2[C@@H]3CCN[C@@H]3CN[C@H]2CCN1

conformer,shape,ΔE (eV)
1,C2 on C3 equatorial; C5 on C4 axial; N7 on C8 equatorial; C12 on C11 equatorial,0.000
2,C2 on C3 equatorial; C5 on C4 axial; N7 on C8 equatorial; C12 on C11 equatorial,0.035
3,C2 on C3 equatorial; C5 on C4 axial; N7 on C8 equatorial; C12 on C11 equatorial,0.058
4,differs in other angles,0.196

### C1C[C@@H]2[C@@H]3CCN[C@H]3CN[C@H]2CCN1

conformer,shape,ΔE (eV)
1,differs in other angles,0.000
2,differs in other angles,0.062
3,differs in other angles,0.095

### CSc1ccc2cc(NO)ncc2c1

conformer,shape,ΔE (eV)
1,C1-S2-C3-C4 -179°; C7-C8-N9-O10 -29°; C8-N9-O10-H22 124°,0.000
2,C1-S2-C3-C4 60°; C7-C8-N9-O10 27°; C8-N9-O10-H22 -125°,0.050
3,C1-S2-C3-C4 118°; C7-C8-N9-O10 -27°; C8-N9-O10-H22 124°,0.073
4,C1-S2-C3-C4 -55°; C7-C8-N9-O10 26°; C8-N9-O10-H22 55°,0.161
5,C1-S2-C3-C4 61°; C7-C8-N9-O10 166°; C8-N9-O10-H22 14°; hydrogen bond O10-H···N11 1.90 Å,0.166